# Enthalpies of homolysis of ON=CN1CCCCC1, calculated (isolated molecules, 298.15 K, ±0.02 eV)

{"bond": "N-O", "radicals_formed": "hydroxyl radical, [OH] + [N]=CN1CCCCC1", "enthalpy_of_homolysis_ev": 2.691}
{"bond": "O-H", "radicals_formed": "[O]N=CN1CCCCC1 + hydrogen atom, [H]", "enthalpy_of_homolysis_ev": 3.769}
{"bond": "C-N", "radicals_formed": "[CH]=NO + C1CC[N]CC1", "enthalpy_of_homolysis_ev": 4.096}
{"bond": "C-H", "radicals_formed": "ON=CN1[CH]CCCC1 + hydrogen atom, [H]", "enthalpy_of_homolysis_ev": 4.157}
{"bond": "C-H", "radicals_formed": "ON=CN1CC[CH]CC1 + hydrogen atom, [H]", "enthalpy_of_homolysis_ev": 4.313}
{"bond": "C-H", "radicals_formed": "ON=CN1C[CH]CCC1 + hydrogen atom, [H]", "enthalpy_of_homolysis_ev": 4.363}
{"bond": "C-H", "radicals_formed": "ON=[C]N1CCCCC1 + hydrogen atom, [H]", "enthalpy_of_homolysis_ev": 4.530}